Computed reaction energies (gas phase, 298.15 K, ±3 kJ/mol)

reaction: type, ΔH (kJ/mol), ΔG (kJ/mol), log10 K
- CCC(O)[Si](C)(C)C + ClCl ⇌ CCC(O)[Si](C)(C)CCl + Cl: chlorination of a saturated carbon, -108.3, -105.8, 18.5
- CCC(O)[Si](C)(C)C ⇌ CCC(=O)[Si](C)(C)C + [H][H]: loss of hydrogen from the alcohol, 67.6, 30.3, -5.3
- CCC(O)[Si](C)(C)C ⇌ CC=C[Si](C)(C)C + O: loss of water, 15.6, -31.4, 5.5
- CCC(O)[Si](C)(C)C + C ⇌ CCC + C[Si](C)(C)CO: exchange of groups with methane, 21.8, 13.7, -2.4
- CC(=O)CC=CC=CN + C ⇌ C=CN + CC=CCC(C)=O: exchange of groups with methane, 37.9, 23.9, -4.2
- CC(=O)CC=CC=CN + C=CC=C ⇌ CC(=O)CC1CC=CCC1C=CN: Diels-Alder reaction with 1,3-butadiene, -151.5, -90.7, 15.9
- CC(=O)CC=CC=CN + O ⇌ CC(O)(O)CC=CC=CN: hydration of the carbonyl group, -22.6, 23.1, -4.0
- CC(=O)CC=CC=CN + Br ⇌ CC(=O)CC(Br)CC=CN: addition of hydrogen bromide to the C=C bond, -64.3, -19.6, 3.4
- C=CCS(=O)(=O)NCC(=O)OC + O ⇌ COC(=O)CNS(=O)(=O)CCCO: addition of water to the C=C bond, -44.1, 6.5, -1.1
- C=CCS(=O)(=O)NCC(=O)OC + [H][H] ⇌ CCCS(=O)(=O)NCC(=O)OC: hydrogenation of the C=C bond, -131.8, -94.5, 16.6
- C=CCS(=O)(=O)NCC(=O)OC + Br ⇌ COC(=O)CNS(=O)(=O)CC(C)Br: addition of hydrogen bromide to the C=C bond, -75.1, -28.2, 4.9
- C=CCS(=O)(=O)NCC(=O)OC + O ⇌ C=CCS(=O)(=O)NCC(=O)O + CO: hydrolysis of the C(=O)-O bond, 20.2, 14.8, -2.6